# Calculated conformers (isolated molecules, atoms numbered as in the SMILES, hydrogens last, ±0.1 kcal/mol)

## COC[C@H](C=O)CS(C)(=O)=O

conformer: shape | energy above the lowest (kcal/mol)
1: C1-O2-C3-C4 176°; O2-C3-C4-C5 62°; C3-C4-C5-O6 -138°; C3-C4-C7-S8 -78°; C4-C7-S8-C9 -173° | 0.00
2: C1-O2-C3-C4 172°; O2-C3-C4-C5 63°; C3-C4-C5-O6 -138°; C3-C4-C7-S8 -72°; C4-C7-S8-C9 -169° | 0.02
3: C1-O2-C3-C4 176°; O2-C3-C4-C5 60°; C3-C4-C5-O6 -144°; C3-C4-C7-S8 -88°; C4-C7-S8-C9 -77° | 1.24
4: C1-O2-C3-C4 -176°; O2-C3-C4-C5 -56°; C3-C4-C5-O6 -125°; C3-C4-C7-S8 -71°; C4-C7-S8-C9 -167° | 1.76
5: C1-O2-C3-C4 -179°; O2-C3-C4-C5 -174°; C3-C4-C5-O6 3°; C3-C4-C7-S8 -147°; C4-C7-S8-C9 74° | 2.34

## N#C[C@H]1CCC[C@H](C[C@@H]2CCCCS2)C1

1: C6-C7-C8-C9 178°; C7-C8-C9-C10 -57° | 0.00
2: C6-C7-C8-C9 58°; C7-C8-C9-C10 -177° | 0.38
3: C6-C7-C8-C9 -178°; C7-C8-C9-C10 -63° | 0.92
4: C6-C7-C8-C9 177°; C7-C8-C9-C10 -149° | 1.29
5: C6-C7-C8-C9 56°; C7-C8-C9-C10 -174° | 1.64

## N#C[C@H]1CCC[C@@H](C[C@@H]2CCCCS2)C1

1: C6-C7-C8-C9 -178°; C7-C8-C9-C10 -177°; C2 on C3 equatorial; C8 on C7 equatorial; C8 on C9 axial | 0.00
2: C6-C7-C8-C9 -58°; C7-C8-C9-C10 -54°; C2 on C3 equatorial; C8 on C7 equatorial; C8 on C9 axial | 0.48
3: C6-C7-C8-C9 -101°; C7-C8-C9-C10 -175°; C2 on C3 equatorial; C8 on C7 equatorial; C8 on C9 axial | 1.62
4: C6-C7-C8-C9 38°; C7-C8-C9-C10 -174°; C2 on C3 equatorial; C8 on C7 equatorial; C8 on C9 axial | 2.44
5: C6-C7-C8-C9 177°; C7-C8-C9-C10 178° | 4.28

## CC(=O)C1=C[C@H](c2ccc(C#N)cc2)C1

1: C1-C2-C4-C5 -1°; C5-C6-C7-C8 -44° | 0.00
2: C1-C2-C4-C5 -177°; C5-C6-C7-C8 148° | 1.42

## COc1cc(S(=O)(=O)Nc2ccccc2)n(Cc2cnccn2)c1

1: C1-O2-C3-C4 -3°; C4-C5-S6-O7 -160°; C5-S6-N9-C10 -62°; S6-N9-C10-C11 -72°; C5-N16-C17-C18 102°; hydrogen bond N9-H···N23 2.10 Å | 0.00
2: C1-O2-C3-C4 179°; C4-C5-S6-O7 -159°; C5-S6-N9-C10 -65°; S6-N9-C10-C11 -72°; C5-N16-C17-C18 101°; hydrogen bond N9-H···N23 2.10 Å | 0.25
3: C1-O2-C3-C4 -177°; C4-C5-S6-O7 21°; C5-S6-N9-C10 -60°; S6-N9-C10-C11 97°; C5-N16-C17-C18 100° | 1.45
4: C1-O2-C3-C4 1°; C4-C5-S6-O7 -18°; C5-S6-N9-C10 52°; S6-N9-C10-C11 29°; C5-N16-C17-C18 65°; hydrogen bond N9-H···N23 2.14 Å | 2.44

## O=CC1(NC(=O)c2ccccc2)CCCCCC1

1: O1-C2-C3-N4 157°; C2-C3-N4-C5 -52°; C3-N4-C5-O6 5°; N4-C5-C7-C8 158° | 0.00
2: O1-C2-C3-N4 -154°; C2-C3-N4-C5 53°; C3-N4-C5-O6 -7°; N4-C5-C7-C8 -159° | 1.58
3: O1-C2-C3-N4 -159°; C2-C3-N4-C5 52°; C3-N4-C5-O6 -4°; N4-C5-C7-C8 -159° | 1.89
4: O1-C2-C3-N4 5°; C2-C3-N4-C5 -180°; C3-N4-C5-O6 -3°; N4-C5-C7-C8 157° | 2.10
5: O1-C2-C3-N4 -2°; C2-C3-N4-C5 178°; C3-N4-C5-O6 0°; N4-C5-C7-C8 -14° | 2.67